**Reaction energies, computed (isolated molecules, 298.15 K, ±0.6 kcal/mol)**

{"reaction": "O=[N+]([O-])c1cnon1 + chlorine (ClCl) = O=[N+]([O-])c1nonc1Cl + hydrogen chloride (Cl)", "delta_h_kcal_per_mol": -20.9}
{"reaction": "O=[N+]([O-])c1cnon1 + nitric acid (O[N+](=O)[O-]) = O=[N+]([O-])c1nonc1[N+](=O)[O-] + water (O)", "delta_h_kcal_per_mol": -10.8}
{"reaction": "O=[N+]([O-])c1cnon1 + 3 hydrogen ([H][H]) = Nc1cnon1 + 2 water (O)", "delta_h_kcal_per_mol": -122.7}
{"reaction": "SCC=CC1CCC1 + hydrogen ([H][H]) = SCCCC1CCC1", "delta_h_kcal_per_mol": -27.5}
{"reaction": "SCC=CC1CCC1 + bromine (BrBr) = SCC(Br)C(Br)C1CCC1", "delta_h_kcal_per_mol": -30.1}
{"reaction": "SCC=CC1CCC1 + chlorine (ClCl) = SCC=CC1CCC1Cl + hydrogen chloride (Cl)", "delta_h_kcal_per_mol": -32.5}
{"reaction": "SCC=CC1CCC1 + hydrogen bromide (Br) = SCC(Br)CC1CCC1", "delta_h_kcal_per_mol": -17.3}
{"reaction": "NN1CCC(Cl)CC1 = NN1CC=CCC1 + hydrogen chloride (Cl)", "delta_h_kcal_per_mol": 16.8}
{"reaction": "NN1CCC(Cl)CC1 + chlorine (ClCl) = NN1CCC(Cl)(Cl)CC1 + hydrogen chloride (Cl)", "delta_h_kcal_per_mol": -29.0}
{"reaction": "NN1CCC(Cl)CC1 + chlorine (ClCl) = NN1CCC(Cl)C(Cl)C1 + hydrogen chloride (Cl)", "delta_h_kcal_per_mol": -29.2}
{"reaction": "NN1CCC(Cl)CC1 + water (O) = NN1CCC(O)CC1 + hydrogen chloride (Cl)", "delta_h_kcal_per_mol": 5.7}
{"reaction": "C=CCC(O)C(C)=O + hydrogen chloride (Cl) = CC(=O)C(O)CC(C)Cl", "delta_h_kcal_per_mol": -18.0}
{"reaction": "C=CCC(O)C(C)=O + methanol (CO) = C=CCC(O)C(C)(O)OC", "delta_h_kcal_per_mol": -7.8}
{"reaction": "C=CCC(O)C(C)=O + hydrogen ([H][H]) = CCCC(O)C(C)=O", "delta_h_kcal_per_mol": -29.8}
{"reaction": "C=CCC(O)C(C)=O + hydrogen bromide (Br) = CC(=O)C(O)CCCBr", "delta_h_kcal_per_mol": -17.5}
{"reaction": "O=C1CC(F)CN1O + chlorine (ClCl) = O=C1CC(F)C(Cl)N1O + hydrogen chloride (Cl)", "delta_h_kcal_per_mol": -30.4}
{"reaction": "O=C1CC(F)CN1O + chlorine (ClCl) = O=C1C(Cl)C(F)CN1O + hydrogen chloride (Cl)", "delta_h_kcal_per_mol": -24.8}
{"reaction": "CCc1cocc1S + chlorine (ClCl) = CC(Cl)c1cocc1S + hydrogen chloride (Cl)", "delta_h_kcal_per_mol": -32.0}
{"reaction": "CCc1cocc1S + chlorine (ClCl) = CCc1c(S)coc1Cl + hydrogen chloride (Cl)", "delta_h_kcal_per_mol": -28.7}
{"reaction": "CCc1cocc1S + chlorine (ClCl) = CCc1coc(Cl)c1S + hydrogen chloride (Cl)", "delta_h_kcal_per_mol": -27.9}
{"reaction": "CCc1cocc1S + methane (C) = ethane (CC) + Cc1cocc1S", "delta_h_kcal_per_mol": 2.5}
{"reaction": "CCc1nnc(SC)o1 + chlorine (ClCl) = CSc1nnc(C(C)Cl)o1 + hydrogen chloride (Cl)", "delta_h_kcal_per_mol": -26.9}
{"reaction": "CCc1nnc(SC)o1 + hydrogen peroxide (OO) = CCc1nnc(S(C)=O)o1 + water (O)", "delta_h_kcal_per_mol": -43.1}
{"reaction": "CCc1nnc(SC)o1 + methane (C) = ethane (CC) + CSc1nnc(C)o1", "delta_h_kcal_per_mol": 2.3}
{"reaction": "CCc1nnc(SC)o1 + chlorine (ClCl) = CCc1nnc(SCCl)o1 + hydrogen chloride (Cl)", "delta_h_kcal_per_mol": -24.3}
{"reaction": "C#Cc1ncccc1C + chlorine (ClCl) = C#Cc1ncc(Cl)cc1C + hydrogen chloride (Cl)", "delta_h_kcal_per_mol": -28.6}
{"reaction": "C#Cc1ncccc1C + chlorine (ClCl) = C#Cc1nc(Cl)ccc1C + hydrogen chloride (Cl)", "delta_h_kcal_per_mol": -30.4}
{"reaction": "C#Cc1ncccc1C + chlorine (ClCl) = C#Cc1ncccc1CCl + hydrogen chloride (Cl)", "delta_h_kcal_per_mol": -25.9}
{"reaction": "C#Cc1ncccc1C + nitric acid (O[N+](=O)[O-]) = C#Cc1nc([N+](=O)[O-])ccc1C + water (O)", "delta_h_kcal_per_mol": -28.5}